# Computed electron affinities of radicals (gas phase, 298.15 K, from a machine-learned potential, ±0.02 eV)

radical	anion	electron affinity (eV)
CC(F)C[NH]	CC(F)C[NH-]	1.000
N#CC(C[NH])CCl	N#CC(C[NH-])CCl	1.669
[O]C=CC(=O)C[N+](=O)[O-]	O=C(C=C[O-])C[N+](=O)[O-]	3.609
[CH2]C(=O)Oc1ncsn1	[CH2-]C(=O)Oc1ncsn1	2.321
Cc1ccc([O])nn1	Cc1ccc([O-])nn1	2.938
C=CCS[CH]C#N	C=CCS[CH-]C#N	1.900
CS[CH]C(=O)CN(C)C	CS[CH-]C(=O)CN(C)C	1.919
CSCC(=O)[CH]N(C)C	CSCC(=O)[CH-]N(C)C	1.380
CCOc1nnc([O])s1	CCOc1nnc([O-])s1	2.836
COCC=N[CH]C(=O)O	COCC=N[CH-]C(=O)O	2.261
COCC=NCC([O])=O	COCC=NCC(=O)[O-]	3.782